## Calculated electron affinities of radicals (isolated molecules, 298.15 K, ±2 kJ/mol)

radical: anion; electron affinity (kJ/mol)
C=Cc1ccc(C[O])nn1: C=Cc1ccc(C[O-])nn1; 237.5